Relaxed molecules, calculated positions (Å). Atoms in the order of the SMILES, hydrogens last

atom x y z
C1 -0.900 -2.344 1.277
O2 0.050 -1.718 0.421
C3 0.681 -0.595 0.848
C4 0.724 -0.285 2.308
Br5 1.889 -1.537 3.251
N6 1.276 0.190 0.049
C7 1.208 -0.086 -1.371
P8 -0.080 0.902 -2.272
C9 -1.552 0.596 -1.219
C10 0.345 2.592 -1.694
H11 -0.443 -2.679 2.206
H12 -1.733 -1.671 1.485
H13 -1.267 -3.203 0.725
H14 -0.240 -0.356 2.801
H15 1.158 0.696 2.440
H16 1.026 -1.137 -1.601
H17 2.160 0.202 -1.817
H18 -1.859 -0.445 -1.308
H19 -1.365 0.829 -0.169
H20 -2.368 1.223 -1.576
H21 1.277 2.911 -2.160
H22 0.455 2.637 -0.611
H23 -0.441 3.277 -2.011

Bonds of each atom but hydrogen, with their lengths:
C1: O2 1.424, H11 1.088, H12 1.091, H13 1.085
O2: C1 1.424, C3 1.357
C3: O2 1.357, C4 1.493, N6 1.268
C4: C3 1.493, Br5 1.953, H14 1.085, H15 1.081
Br5: C4 1.953
N6: C3 1.268, C7 1.448
C7: N6 1.448, P8 1.857, H16 1.091, H17 1.090
P8: C7 1.857, C9 1.836, C10 1.836
C9: P8 1.836, H18 1.089, H19 1.092, H20 1.089
C10: P8 1.836, H21 1.090, H22 1.090, H23 1.090

Double bond: C3=N6

C3=N6 Z: O2 and C7 on the same side

SMILES: CO/C(CBr)=N\CP(C)C

---

atom x y z
C1 -0.573 1.188 3.283
O2 0.516 1.474 2.392
C3 0.254 1.247 1.119
O4 -0.793 0.848 0.669
C5 1.445 1.574 0.207
O6 2.389 2.203 0.601
C7 1.275 1.099 -1.218
C8 0.900 -0.357 -1.241
O9 1.276 -1.162 -0.431
O10 0.117 -0.660 -2.292
C11 -0.383 -1.993 -2.331
C12 -1.470 -2.226 -1.338
O13 0.016 -2.729 -3.169
H14 -0.205 1.426 4.272
H15 -0.844 0.139 3.210
H16 -1.432 1.803 3.028
H17 2.221 1.237 -1.738
H18 0.506 1.687 -1.715
H19 -2.315 -1.589 -1.601
H20 -1.765 -3.268 -1.364
H21 -1.134 -1.941 -0.343

Bonds of each atom but hydrogen, with their lengths:
C1: O2 1.436, H14 1.082, H15 1.086, H16 1.087
O2: C1 1.436, C3 1.319
C3: O2 1.319, O4 1.207, C5 1.535
O4: C3 1.207
C5: C3 1.535, O6 1.201, C7 1.512
O6: C5 1.201
C7: C5 1.512, C8 1.504, H17 1.088, H18 1.088
C8: C7 1.504, O9 1.202, O10 1.345
O9: C8 1.202
O10: C8 1.345, C11 1.424
C11: O10 1.424, C12 1.491, O13 1.185
C12: C11 1.491, H19 1.090, H20 1.083, H21 1.088
O13: C11 1.185

Double bonds: C3=O4, C5=O6, C8=O9, C11=O13

SMILES: COC(=O)C(=O)CC(=O)OC(C)=O

---

atom x y z
C1 -3.018 -0.822 2.410
C2 -1.874 0.030 2.936
C3 -0.707 0.171 2.014
C4 -0.599 -0.360 0.794
C5 0.614 -0.133 -0.024
O6 1.580 0.489 0.357
C7 0.573 -0.760 -1.408
O8 1.746 -0.480 -2.144
C9 1.827 0.793 -2.596
C10 3.170 1.057 -3.201
O11 0.920 1.578 -2.513
H12 -3.423 -0.409 1.487
H13 -3.825 -0.867 3.138
H14 -2.689 -1.841 2.209
H15 -1.508 -0.376 3.882
H16 -2.234 1.033 3.178
H17 0.131 0.765 2.366
H18 -1.392 -0.957 0.360
H19 -0.315 -0.407 -1.933
H20 0.523 -1.843 -1.309
H21 3.166 2.031 -3.674
H22 3.415 0.281 -3.922
H23 3.918 1.029 -2.411

Bonds of each atom but hydrogen, with their lengths:
C1: C2 1.520, H12 1.089, H13 1.088, H14 1.089
C2: C1 1.520, C3 1.494, H15 1.093, H16 1.093
C3: C2 1.494, C4 1.335, H17 1.086
C4: C3 1.335, C5 1.481, H18 1.083
C5: C4 1.481, O6 1.210, C7 1.520
O6: C5 1.210
C7: C5 1.520, O8 1.413, H19 1.090, H20 1.089
O8: C7 1.413, C9 1.353
C9: O8 1.353, C10 1.496, O11 1.202
C10: C9 1.496, H21 1.083, H22 1.087, H23 1.088
O11: C9 1.202

Double bonds: C3=C4, C5=O6, C9=O11

C3=C4 E: C2 and C5 on opposite sides

SMILES: CC/C=C/C(=O)COC(C)=O

---

atom x y z
N1 0.289 3.995 -0.161
C2 0.208 2.641 0.222
O3 1.400 2.322 0.829
F4 -0.814 2.440 1.179
C5 -0.144 1.742 -0.961
C6 -0.152 0.287 -0.590
C7 -1.288 -0.309 -0.040
C8 -1.278 -1.646 0.331
C9 -0.123 -2.402 0.157
C10 -0.097 -3.835 0.599
F11 -1.298 -4.412 0.491
F12 0.763 -4.564 -0.120
F13 0.275 -3.948 1.882
C14 1.018 -1.825 -0.385
C15 0.997 -0.485 -0.757
H16 -0.608 4.329 -0.483
H17 0.592 4.554 0.623
H18 1.345 1.408 1.123
H19 -1.122 2.047 -1.334
H20 0.594 1.936 -1.736
H21 -2.183 0.281 0.101
H22 -2.164 -2.102 0.748
H23 1.910 -2.417 -0.526
H24 1.881 -0.036 -1.192

Bonds of each atom but hydrogen, with their lengths:
N1: C2 1.409, H16 1.010, H17 1.009
C2: N1 1.409, O3 1.375, F4 1.414, C5 1.527
O3: C2 1.375, H18 0.962
F4: C2 1.414
C5: C2 1.527, C6 1.502, H19 1.090, H20 1.088
C6: C5 1.502, C7 1.396, C15 1.394
C7: C6 1.396, C8 1.388, H21 1.081
C8: C7 1.388, C9 1.391, H22 1.080
C9: C8 1.391, C10 1.500, C14 1.389
C10: C9 1.500, F11 1.337, F12 1.337, F13 1.341
F11: C10 1.337
F12: C10 1.337
F13: C10 1.341
C14: C9 1.389, C15 1.391, H23 1.080
C15: C6 1.394, C14 1.391, H24 1.083

Aromatic bonds: C6:C7, C6:C15, C7:C8, C8:C9, C9:C14, C14:C15

SMILES: N[C@@](O)(F)Cc1ccc(C(F)(F)F)cc1

---

atom x y z
C1 2.319 -4.462 1.110
C2 2.315 -3.032 1.556
O3 3.034 -2.551 2.391
O4 1.381 -2.321 0.891
C5 1.335 -0.929 1.231
C6 0.247 -0.297 0.391
C7 0.129 1.195 0.738
C8 -0.942 1.888 -0.059
C9 -0.621 2.599 -1.213
C10 -1.618 3.203 -1.974
C11 -2.948 3.100 -1.587
C12 -3.279 2.393 -0.436
C13 -2.281 1.791 0.321
C14 0.597 -0.439 -1.073
O15 1.621 -0.040 -1.565
O16 -0.371 -1.041 -1.781
H17 2.573 -4.510 0.053
H18 3.043 -5.019 1.694
H19 1.326 -4.889 1.230
H20 1.120 -0.819 2.292
H21 2.301 -0.474 1.020
H22 -0.703 -0.799 0.573
H23 1.094 1.668 0.555
H24 -0.086 1.279 1.805
H25 0.415 2.679 -1.517
H26 -1.353 3.755 -2.865
H27 -3.723 3.572 -2.175
H28 -4.311 2.313 -0.126
H29 -2.544 1.243 1.217
H30 -0.069 -1.058 -2.699

Bonds of each atom but hydrogen, with their lengths:
C1: C2 1.498, H17 1.088, H18 1.084, H19 1.088
C2: C1 1.498, O3 1.202, O4 1.349
O3: C2 1.202
O4: C2 1.349, C5 1.434
C5: O4 1.434, C6 1.513, H20 1.088, H21 1.088
C6: C5 1.513, C7 1.536, C14 1.512, H22 1.090
C7: C6 1.536, C8 1.504, H23 1.090, H24 1.092
C8: C7 1.504, C9 1.393, C13 1.395
C9: C8 1.393, C10 1.392, H25 1.083
C10: C9 1.392, C11 1.389, H26 1.081
C11: C10 1.389, C12 1.391, H27 1.081
C12: C11 1.391, C13 1.390, H28 1.081
C13: C8 1.395, C12 1.390, H29 1.083
C14: C6 1.512, O15 1.204, O16 1.342
O15: C14 1.204
O16: C14 1.342, H30 0.967

Double bonds: C2=O3, C14=O15
Aromatic bonds: C8:C9, C8:C13, C9:C10, C10:C11, C11:C12, C12:C13

C6 [C@@H]: H22, C7, C14 clockwise seen from C5

SMILES: CC(=O)OC[C@@H](Cc1ccccc1)C(=O)O

---

atom x y z
C1 -3.243 -0.197 -4.429
C2 -2.261 -0.197 -3.725
C3 -1.116 -0.188 -2.895
C4 -0.025 -1.018 -2.953
C5 0.946 -0.732 -1.958
C6 0.569 0.311 -1.167
O7 1.299 0.875 -0.171
C8 0.948 0.585 1.136
C9 1.618 1.315 2.110
C10 1.341 1.076 3.447
C11 0.399 0.117 3.812
C12 -0.258 -0.605 2.825
C13 0.011 -0.380 1.477
S14 -0.963 0.971 -1.618
H15 -4.102 -0.205 -5.052
H16 0.064 -1.801 -3.689
H17 1.877 -1.259 -1.826
H18 2.343 2.056 1.805
H19 1.860 1.643 4.207
H20 0.183 -0.066 4.854
H21 -0.989 -1.353 3.098
H22 -0.500 -0.946 0.712

Bonds of each atom but hydrogen, with their lengths:
C1: C2 1.208, H15 1.061
C2: C1 1.208, C3 1.414
C3: C2 1.414, C4 1.372, S14 1.731
C4: C3 1.372, C5 1.419, H16 1.078
C5: C4 1.419, C6 1.362, H17 1.078
C6: C5 1.362, O7 1.358, S14 1.728
O7: C6 1.358, C8 1.384
C8: O7 1.384, C9 1.389, C13 1.388
C9: C8 1.389, C10 1.386, H18 1.081
C10: C9 1.386, C11 1.393, H19 1.081
C11: C10 1.393, C12 1.388, H20 1.080
C12: C11 1.388, C13 1.393, H21 1.081
C13: C8 1.388, C12 1.393, H22 1.080
S14: C3 1.731, C6 1.728

Triple bond: C1#C2
Aromatic bonds: C3:C4, C3:S14, C4:C5, C5:C6, C6:S14, C8:C9, C8:C13, C9:C10, C10:C11, C11:C12, C12:C13

SMILES: C#Cc1ccc(Oc2ccccc2)s1